Conformers of C=C[C@H](O/C=C\B(O)O)c1ccc(OC)cc1, computed (gas phase, atoms numbered as in the SMILES, hydrogens last, ±0.4 kJ/mol)

conformer	shape	ΔE (kJ/mol)
1	C1-C2-C3-O4 -121°; C2-C3-O4-C5 174°; C3-O4-C5-C6 170°; C5-C6-B7-O8 -177°; C6-B7-O8-H24 180°	0.00
2	C1-C2-C3-O4 -122°; C2-C3-O4-C5 65°; C3-O4-C5-C6 -179°; C5-C6-B7-O8 177°; C6-B7-O8-H24 -180°	0.69
3	C1-C2-C3-O4 10°; C2-C3-O4-C5 177°; C3-O4-C5-C6 -162°; C5-C6-B7-O8 -177°; C6-B7-O8-H24 -179°	1.67